Reaction enthalpies from bond strengths (computed, isolated molecules, 298.15 K, bond dissociation enthalpies in kJ/mol, ±2 kJ/mol)

CCC(CCN(C)C)NC(C)=O + CCl -> CCCN(C)C + CCC(Cl)NC(C)=O
Broken: C-C in CCC(CCN(C)C)NC(C)=O 357.9, C-Cl in CCl 349.7
Formed: C-C in CCCN(C)C 372.6, C-Cl in CCC(Cl)NC(C)=O 335.3
ΔH = 707.6 - 707.9 = -0.3 kJ/mol